**Calculated isomers (gas phase, 298.15 K)**

C6H12N2O2S (±2 kJ/mol)

| isomer | enthalpy above the lowest of these (kJ/mol) |
| --- | --- |
| C=C[C@H](N)N/C=C\S(C)(=O)=O | 37.9 |
| CN(/C=C/[S@](C)=O)CC(N)=O | 0.0 |

C8H10ClNO2 (±2 kJ/mol)

| isomer | enthalpy above the lowest of these (kJ/mol) |
| --- | --- |
| C=Cc1nc(CCl)oc1OCC | 172.4 |
| ClCOCOCc1ccncc1 | 145.0 |
| COc1cc(O[C@H](C)Cl)ccn1 | 88.7 |
| O[C@@H](CCl)[C@H](O)c1ccncc1 | 70.9 |
| OCc1nc2c(o1)CC[C@H](Cl)C2 | 60.5 |
| N[C@](O)(CCl)Oc1ccccc1 | 48.1 |
| O=C1NC(=O)[C@H](C2CCC2)[C@H]1Cl | 39.9 |
| NC(O)(O)Cc1ccc(Cl)cc1 | 0.0 |

C10H19F3N2O (±1.1 kJ/mol)

| isomer | enthalpy above the lowest of these (kJ/mol) |
| --- | --- |
| CN[C@H]1CCC[C@@H](OC(F)(F)F)[C@@H](CN)C1 | 5.3 |
| CN[C@H]1CCC[C@@H](OC(F)(F)F)[C@H](CN)C1 | 4.5 |
| CN[C@H]1CCC[C@H](OC(F)(F)F)[C@@H](CN)C1 | 3.2 |
| CN[C@H]1CCC[C@H](OC(F)(F)F)[C@H](CN)C1 | 0.0 |

C9H20N2O3S (±1 kJ/mol)

| isomer | enthalpy above the lowest of these (kJ/mol) |
| --- | --- |
| CC(C)(C)[C@H]1CNCO[C@H](S(N)(=O)=O)C1 | 10.6 |
| CC(C)(C)[C@H]1CNCO[C@@H](S(N)(=O)=O)C1 | 0.0 |

C9H16ClN4O5PS3 (±1.4 kJ/mol)

| isomer | enthalpy above the lowest of these (kJ/mol) |
| --- | --- |
| CC(=O)N[C@H](N)[P@](c1n[nH]cc1Cl)[C@@H](S)S(=O)(=O)CS(C)(=O)=O | 15.0 |
| CC(=O)N[C@H](N)[P@@](c1n[nH]cc1Cl)[C@@H](S)S(=O)(=O)CS(C)(=O)=O | 15.0 |
| CC(=O)N[C@H](N)[P@@](c1n[nH]cc1Cl)[C@H](S)S(=O)(=O)CS(C)(=O)=O | 2.1 |
| CC(=O)N[C@H](N)[P@](c1n[nH]cc1Cl)[C@H](S)S(=O)(=O)CS(C)(=O)=O | 0.0 |

C9H9F3O2 (±1 kJ/mol)

| isomer | enthalpy above the lowest of these (kJ/mol) |
| --- | --- |
| COC(=O)[C@@H]1C=C[C@H](C(F)(F)F)C=C1 | 1.4 |
| COC(=O)[C@@H]1C=C[C@@H](C(F)(F)F)C=C1 | 0.0 |